Calculated tautomers (isolated molecules, 298.15 K, machine-learned potential, ±1.4 kJ/mol)

tautomer A,tautomer B,ΔH (A to B) (kJ/mol),ΔG (A to B) (kJ/mol)
Cn1[nH]nnc1=N,Cn1nnnc1N,-118,-120
Cn1nn[nH]c1=N,Cn1nnnc1N,-43,-42